Computed positions (Å) and forces (eV/Å, ±0.009), one bond to hydrogen stretched or pressed. Atoms in the order of the SMILES, hydrogens last

| molecule | bond | relaxed length (Å) | length (Å) | force on H, away from its neighbour (eV/Å) | energy above the relaxed shape (eV) |
| --- | --- | --- | --- | --- | --- |
| CC(=O)OCSCc1ccncc1 | C1–H16 | 1.085 | 1.301 | -4.139 | 0.549 |
| CCC[C@@H](CC=O)[Si](C)(C)C | C11–H31 | 1.091 | 1.004 | 3.683 | 0.147 |
| Cc1ccc(C[C@@H](O)[C@H](O)[S@](C)=O)cc1 | O8–H24 | 0.973 | 0.894 | 4.794 | 0.171 |
| CC[C@@](N)(C#N)[C@@H]1CO1 | C1–H12 | 1.090 | 1.417 | -4.518 | 0.998 |
| CC(=O)C[C@@H](Br)C(C)C | C1–H12 | 1.084 | 0.955 | 6.523 | 0.373 |
| O=C1C[C@@H](Br)CO1 | C3–H8 | 1.085 | 1.410 | -4.669 | 1.028 |

CC(=O)OCSCc1ccncc1

| atom | x (Å) | y (Å) | z (Å) | Fx (eV/Å) | Fy (eV/Å) | Fz (eV/Å) |
| --- | --- | --- | --- | --- | --- | --- |
| C1 | -4.060 | 0.053 | 0.979 | -1.092 | 3.393 | -0.249 |
| C2 | -2.590 | -0.039 | 0.713 | 0.027 | 0.279 | -0.046 |
| O3 | -1.909 | 0.835 | 0.239 | 0.034 | -0.040 | -0.001 |
| O4 | -2.112 | -1.246 | 1.064 | -0.059 | -0.019 | 0.023 |
| C5 | -0.714 | -1.472 | 0.831 | 0.001 | 0.018 | -0.032 |
| S6 | -0.315 | -1.997 | -0.836 | -0.007 | 0.002 | 0.004 |
| C7 | 0.235 | -0.448 | -1.619 | -0.019 | 0.021 | -0.006 |
| C8 | 1.418 | 0.168 | -0.935 | -0.009 | 0.002 | 0.001 |
| C9 | 1.305 | 1.374 | -0.254 | 0.013 | -0.001 | 0.012 |
| C10 | 2.432 | 1.903 | 0.371 | 0.013 | 0.012 | 0.001 |
| N11 | 3.632 | 1.322 | 0.360 | -0.024 | -0.012 | -0.014 |
| C12 | 3.729 | 0.161 | -0.299 | -0.002 | 0.022 | 0.013 |
| C13 | 2.668 | -0.449 | -0.949 | 0.008 | 0.004 | 0.001 |
| H14 | -4.292 | -0.346 | 1.963 | -0.051 | 0.164 | 0.003 |
| H15 | -4.587 | -0.551 | 0.242 | -0.064 | 0.162 | -0.031 |
| H16 | -4.441 | 1.293 | 0.880 | 1.217 | -3.944 | 0.308 |
| H17 | -0.463 | -2.294 | 1.491 | 0.001 | -0.017 | 0.016 |
| H18 | -0.139 | -0.585 | 1.089 | -0.004 | 0.004 | 0.002 |
| H19 | -0.594 | 0.251 | -1.667 | 0.019 | -0.017 | 0.001 |
| H20 | 0.498 | -0.759 | -2.630 | -0.004 | -0.005 | 0.006 |
| H21 | 0.355 | 1.886 | -0.201 | -0.006 | 0.002 | -0.002 |
| H22 | 2.364 | 2.841 | 0.907 | -0.002 | -0.015 | -0.004 |
| H23 | 4.708 | -0.300 | -0.303 | 0.014 | -0.005 | -0.001 |
| H24 | 2.810 | -1.396 | -1.452 | 0.000 | -0.011 | -0.005 |

CCC[C@@H](CC=O)[Si](C)(C)C

| atom | x (Å) | y (Å) | z (Å) | Fx (eV/Å) | Fy (eV/Å) | Fz (eV/Å) |
| --- | --- | --- | --- | --- | --- | --- |
| C1 | -1.483 | -2.849 | -2.200 | 0.012 | 0.014 | -0.002 |
| C2 | -1.412 | -1.382 | -1.804 | -0.029 | -0.003 | 0.003 |
| C3 | -0.414 | -1.134 | -0.679 | -0.011 | -0.017 | 0.031 |
| C4 | -0.344 | 0.329 | -0.216 | 0.007 | -0.005 | 0.010 |
| C5 | -1.584 | 0.719 | 0.588 | -0.003 | -0.008 | -0.033 |
| C6 | -1.954 | 2.174 | 0.516 | 0.000 | 0.023 | -0.007 |
| O7 | -1.428 | 2.986 | -0.207 | -0.010 | -0.011 | 0.011 |
| Si8 | 1.257 | 0.656 | 0.734 | -0.072 | 0.009 | -0.052 |
| C9 | 1.470 | -0.683 | 2.025 | -0.007 | -0.003 | 0.015 |
| C10 | 2.689 | 0.609 | -0.466 | 0.015 | 0.016 | 0.016 |
| C11 | 1.219 | 2.316 | 1.590 | -2.989 | -0.508 | -1.665 |
| H12 | -1.787 | -3.466 | -1.354 | -0.003 | -0.006 | 0.003 |
| H13 | -2.196 | -3.013 | -3.007 | -0.007 | 0.001 | -0.007 |
| H14 | -0.510 | -3.207 | -2.538 | 0.001 | -0.004 | 0.006 |
| H15 | -2.407 | -1.038 | -1.507 | 0.017 | -0.008 | -0.003 |
| H16 | -1.126 | -0.776 | -2.667 | 0.002 | 0.005 | -0.009 |
| H17 | 0.571 | -1.465 | -1.024 | 0.002 | -0.003 | -0.004 |
| H18 | -0.662 | -1.775 | 0.174 | 0.004 | 0.014 | -0.016 |
| H19 | -0.317 | 0.969 | -1.105 | 0.005 | 0.004 | -0.001 |
| H20 | -2.476 | 0.181 | 0.244 | 0.006 | 0.005 | 0.007 |
| H21 | -1.498 | 0.456 | 1.649 | 0.000 | -0.005 | 0.018 |
| H22 | -2.788 | 2.478 | 1.175 | 0.008 | -0.006 | -0.004 |
| H23 | 2.363 | -0.500 | 2.624 | 0.001 | -0.003 | 0.000 |
| H24 | 0.620 | -0.720 | 2.710 | 0.012 | 0.002 | -0.008 |
| H25 | 1.571 | -1.669 | 1.569 | 0.002 | -0.001 | 0.001 |
| H26 | 3.635 | 0.769 | 0.054 | -0.004 | -0.005 | -0.006 |
| H27 | 2.755 | -0.348 | -0.984 | 0.000 | -0.011 | -0.003 |
| H28 | 2.587 | 1.392 | -1.219 | -0.002 | 0.000 | -0.001 |
| H29 | 1.077 | 3.129 | 0.879 | -0.071 | -0.023 | -0.037 |
| H30 | 0.416 | 2.376 | 2.327 | -0.066 | -0.014 | -0.045 |
| H31 | 2.084 | 2.468 | 2.077 | 3.176 | 0.549 | 1.782 |

Cc1ccc(C[C@@H](O)[C@H](O)[S@](C)=O)cc1

| atom | x (Å) | y (Å) | z (Å) | Fx (eV/Å) | Fy (eV/Å) | Fz (eV/Å) |
| --- | --- | --- | --- | --- | --- | --- |
| C1 | -0.862 | 4.279 | -1.714 | 0.022 | 0.024 | 0.017 |
| C2 | -0.866 | 3.075 | -0.815 | -0.009 | -0.008 | -0.010 |
| C3 | -1.627 | 1.950 | -1.137 | -0.015 | 0.005 | -0.010 |
| C4 | -1.630 | 0.829 | -0.317 | -0.002 | 0.002 | -0.008 |
| C5 | -0.872 | 0.797 | 0.854 | -0.002 | 0.009 | -0.010 |
| C6 | -0.842 | -0.430 | 1.721 | -0.007 | -0.004 | 0.033 |
| C7 | 0.411 | -1.268 | 1.505 | -0.071 | 0.039 | -0.017 |
| O8 | 0.337 | -2.369 | 2.393 | -3.912 | 2.593 | 0.541 |
| C9 | 0.505 | -1.808 | 0.073 | 0.007 | -0.021 | -0.014 |
| O10 | -0.436 | -2.813 | -0.137 | -0.018 | -0.002 | 0.047 |
| S11 | 2.237 | -2.397 | -0.137 | 0.029 | -0.031 | 0.033 |
| C12 | 1.975 | -3.346 | -1.627 | -0.001 | 0.031 | -0.022 |
| O13 | 2.461 | -3.383 | 0.968 | -0.007 | 0.031 | -0.041 |
| C14 | -0.112 | 1.919 | 1.177 | -0.004 | -0.009 | 0.020 |
| C15 | -0.111 | 3.041 | 0.355 | 0.007 | 0.019 | -0.025 |
| H16 | -1.877 | 4.584 | -1.964 | -0.001 | 0.000 | -0.002 |
| H17 | -0.362 | 5.121 | -1.239 | -0.012 | -0.019 | -0.010 |
| H18 | -0.343 | 4.065 | -2.649 | -0.002 | -0.001 | 0.000 |
| H19 | -2.230 | 1.955 | -2.037 | 0.014 | -0.001 | 0.017 |
| H20 | -2.230 | -0.032 | -0.584 | 0.002 | 0.001 | 0.003 |
| H21 | -0.865 | -0.159 | 2.777 | -0.006 | -0.001 | -0.013 |
| H22 | -1.713 | -1.057 | 1.525 | 0.012 | 0.001 | -0.006 |
| H23 | 1.297 | -0.655 | 1.711 | 0.002 | -0.013 | 0.014 |
| H24 | 1.085 | -2.844 | 2.272 | 3.992 | -2.609 | -0.510 |
| H25 | 0.368 | -1.021 | -0.670 | -0.002 | 0.010 | 0.005 |
| H26 | -0.528 | -3.257 | 0.719 | -0.010 | -0.009 | -0.050 |
| H27 | 1.709 | -2.663 | -2.433 | -0.004 | -0.007 | -0.001 |
| H28 | 1.182 | -4.065 | -1.447 | -0.008 | -0.012 | 0.002 |
| H29 | 2.916 | -3.841 | -1.850 | 0.005 | -0.006 | 0.005 |
| H30 | 0.475 | 1.923 | 2.087 | 0.003 | -0.004 | 0.003 |
| H31 | 0.481 | 3.905 | 0.629 | -0.003 | -0.008 | 0.006 |

CC[C@@](N)(C#N)[C@@H]1CO1

| atom | x (Å) | y (Å) | z (Å) | Fx (eV/Å) | Fy (eV/Å) | Fz (eV/Å) |
| --- | --- | --- | --- | --- | --- | --- |
| C1 | -0.723 | -1.284 | 1.437 | 1.659 | 1.853 | 2.572 |
| C2 | -1.329 | -0.334 | 0.415 | 0.178 | 0.190 | 0.306 |
| C3 | -0.309 | 0.580 | -0.274 | 0.040 | -0.002 | 0.001 |
| N4 | -1.004 | 1.422 | -1.237 | -0.033 | 0.007 | -0.011 |
| C5 | 0.399 | 1.380 | 0.754 | -0.007 | 0.020 | 0.011 |
| N6 | 0.918 | 2.015 | 1.571 | 0.001 | 0.011 | -0.027 |
| C7 | 0.686 | -0.242 | -1.066 | -0.002 | 0.011 | 0.019 |
| C8 | 2.058 | -0.492 | -0.639 | 0.004 | -0.022 | 0.006 |
| O9 | 1.761 | 0.488 | -1.641 | 0.000 | 0.012 | -0.021 |
| H10 | -0.010 | -1.966 | 0.973 | 0.151 | 0.153 | 0.198 |
| H11 | -1.503 | -1.884 | 1.903 | 0.121 | 0.154 | 0.218 |
| H12 | -0.049 | -0.574 | 2.461 | -2.138 | -2.283 | -3.260 |
| H13 | -2.079 | 0.301 | 0.891 | 0.003 | -0.018 | -0.015 |
| H14 | -1.834 | -0.883 | -0.380 | 0.013 | -0.085 | 0.003 |
| H15 | -1.665 | 2.028 | -0.767 | 0.004 | -0.002 | 0.001 |
| H16 | -0.337 | 2.012 | -1.719 | 0.010 | 0.003 | 0.000 |
| H17 | 0.202 | -0.938 | -1.743 | -0.004 | -0.013 | -0.011 |
| H18 | 2.407 | -0.085 | 0.301 | 0.001 | -0.004 | 0.007 |
| H19 | 2.566 | -1.375 | -1.005 | -0.003 | 0.015 | 0.004 |

CC(=O)C[C@@H](Br)C(C)C

| atom | x (Å) | y (Å) | z (Å) | Fx (eV/Å) | Fy (eV/Å) | Fz (eV/Å) |
| --- | --- | --- | --- | --- | --- | --- |
| C1 | 0.085 | -0.979 | 3.334 | 3.259 | 3.223 | -4.254 |
| C2 | -0.380 | -1.330 | 1.951 | 0.083 | 0.086 | -0.089 |
| O3 | -1.317 | -2.068 | 1.743 | 0.000 | -0.007 | 0.041 |
| C4 | 0.384 | -0.716 | 0.786 | -0.003 | -0.017 | -0.016 |
| C5 | -0.559 | -0.091 | -0.224 | 0.006 | -0.023 | -0.026 |
| Br6 | -1.371 | 1.493 | 0.622 | 0.001 | 0.003 | -0.001 |
| C7 | 0.081 | 0.255 | -1.564 | -0.025 | 0.017 | 0.043 |
| C8 | -0.947 | 0.766 | -2.563 | 0.015 | -0.012 | 0.003 |
| C9 | 1.260 | 1.213 | -1.452 | -0.002 | 0.003 | -0.021 |
| H10 | 1.152 | -1.182 | 3.433 | 0.000 | 0.052 | -0.063 |
| H11 | -0.054 | 0.094 | 3.483 | 0.058 | 0.002 | -0.070 |
| H12 | -0.411 | -1.468 | 3.987 | -3.385 | -3.348 | 4.459 |
| H13 | 0.920 | -1.535 | 0.293 | -0.009 | 0.015 | 0.003 |
| H14 | 1.118 | 0.006 | 1.138 | -0.002 | 0.000 | 0.001 |
| H15 | -1.407 | -0.755 | -0.374 | 0.004 | 0.007 | 0.000 |
| H16 | 0.457 | -0.709 | -1.928 | 0.002 | -0.008 | -0.009 |
| H17 | -1.800 | 0.091 | -2.633 | -0.004 | -0.004 | -0.003 |
| H18 | -1.315 | 1.747 | -2.269 | -0.003 | 0.007 | 0.005 |
| H19 | -0.500 | 0.853 | -3.552 | 0.003 | 0.004 | -0.013 |
| H20 | 1.690 | 1.385 | -2.438 | 0.000 | 0.003 | 0.005 |
| H21 | 0.934 | 2.174 | -1.053 | 0.003 | -0.004 | 0.000 |
| H22 | 2.048 | 0.824 | -0.809 | 0.001 | -0.002 | 0.005 |

O=C1C[C@@H](Br)CO1

| atom | x (Å) | y (Å) | z (Å) | Fx (eV/Å) | Fy (eV/Å) | Fz (eV/Å) |
| --- | --- | --- | --- | --- | --- | --- |
| O1 | 0.131 | -0.555 | 2.618 | 0.046 | -0.014 | 0.015 |
| C2 | 0.161 | -0.371 | 1.441 | -0.247 | -0.016 | 0.161 |
| C3 | -0.597 | 0.665 | 0.629 | -3.646 | 0.423 | 1.279 |
| C4 | -0.499 | 0.106 | -0.774 | -0.263 | 0.036 | -0.009 |
| Br5 | -0.564 | 1.433 | -2.177 | 0.006 | -0.018 | 0.026 |
| C6 | 0.842 | -0.612 | -0.736 | 0.008 | 0.014 | 0.026 |
| O7 | 0.934 | -1.117 | 0.604 | -0.009 | 0.032 | 0.003 |
| H8 | -1.909 | 0.831 | 1.119 | 4.358 | -0.529 | -1.590 |
| H9 | -0.067 | 1.616 | 0.712 | -0.281 | 0.039 | 0.095 |
| H10 | -1.307 | -0.587 | -0.985 | 0.029 | 0.007 | -0.003 |
| H11 | 1.663 | 0.081 | -0.917 | 0.013 | 0.009 | -0.005 |
| H12 | 0.908 | -1.451 | -1.422 | -0.017 | 0.015 | 0.003 |